Calculated enthalpies of isomers (gas phase, 298.15 K)

C17H19NO5S (±4 kJ/mol):

isomer	relative enthalpy (kJ/mol)
COC(=O)c1cc(S(=O)(=O)NCCO)ccc1Cc1ccccc1	0.0
CCOc1ccccc1C(=O)Cc1cc(OC)ncc1S(C)(=O)=O	63.7

C7H12O2 (±1.7 kJ/mol):

isomer	relative enthalpy (kJ/mol)
CCCO/C=C/C(C)=O	0.0
C=C(C)/C=C/OCCO	69.5
CC/C=C/OC[C@@H]1CO1	147.4

C4H7FN2O2 (±1.7 kJ/mol):

isomer	relative enthalpy (kJ/mol)
O=CCNC(=O)NCF	0.0
N=C(CC(N)=O)OCF	4.1
NC(=O)[C@@H](CCF)N=O	205.1
CC(=O)N[C@@H](CF)N=O	216.2
CC(=O)NC[C@@H](F)N=O	217.4
O=[N+]([O-])N1CC[C@@H](F)C1	344.3

C10H15BN2O3 (±1.1 kJ/mol):

isomer	relative enthalpy (kJ/mol)
O/N=C\[C@@H]1CC[C@@H]1Cc1cc[nH]c1B(O)O	0.0
O/N=C\[C@@H]1CC[C@H]1Cc1cc[nH]c1B(O)O	0.8
O/N=C/[C@@H]1CC[C@@H]1Cc1cc[nH]c1B(O)O	3.8
O/N=C/[C@@H]1CC[C@H]1Cc1cc[nH]c1B(O)O	6.3

C10H13NOS (±1 kJ/mol):

isomer	relative enthalpy (kJ/mol)
c1nc2c(s1)O[C@@H]1CCCC[C@H]1C2	0.0
c1nc2c(s1)O[C@@H]1CCCC[C@@H]1C2	9.0

C15H24BF2N3O2S (±1.4 kJ/mol):

isomer	relative enthalpy (kJ/mol)
CCOB(O)N1C[C@@H]([C@@H](C)[C@@]2(C(F)F)CCCCN2)c2scnc21	0.0
CCOB(O)N1C[C@@H]([C@H](C)[C@@]2(C(F)F)CCCCN2)c2scnc21	3.0
CCOB(O)N1C[C@@H]([C@H](C)[C@]2(C(F)F)CCCCN2)c2scnc21	5.2
CCOB(O)N1C[C@@H]([C@@H](C)[C@]2(C(F)F)CCCCN2)c2scnc21	5.9